Bonds broken and formed, calculated (gas phase, 298.15 K, bond dissociation enthalpies in kcal/mol, ±0.5 kcal/mol)

CON1CCCO1 + ammonia (N) -> NN1CCCO1 + methanol (CO): ΔH -4.1 kcal/mol
  broken: N-O in CON1CCCO1 47.3, N-H in ammonia (N) 107.2
  formed: N-N in NN1CCCO1 53.9, O-H in methanol (CO) 104.7